Conformers of O=S(=O)(C1CCNCC1)[C@@H]1CCCCS[C@H]2NCCCC[C@H]21 (computed, isolated molecules, atoms numbered as in the SMILES, hydrogens last, from a machine-learned potential, ±0.1 kcal/mol):

| conformer | shape | ΔE (kcal/mol) |
| --- | --- | --- |
| 1 | O1-S2-C4-C5 43°; O1-S2-C10-C11 168°; S2 on C4 axial | 0.00 |
| 2 | O1-S2-C4-C5 163°; O1-S2-C10-C11 93° | 2.14 |
| 3 | O1-S2-C4-C5 -74°; O1-S2-C10-C11 -174° | 2.27 |
| 4 | O1-S2-C4-C5 -49°; O1-S2-C10-C11 74°; S2 on C4 axial | 3.19 |
| 5 | O1-S2-C4-C5 -59°; O1-S2-C10-C11 157°; S2 on C4 axial | 3.46 |